# Computed acidities (gas phase, 298.15 K, from a machine-learned potential, ±0.02 eV)

## C1CCNNCC1

| ion formed | atom | deprotonation enthalpy (eV) |
| --- | --- | --- |
| C1CC[N-]NCC1 | N | 16.852 |

## NC(=O)CC=NCBr

| ion formed | atom | deprotonation enthalpy (eV) |
| --- | --- | --- |
| [NH-]C(=O)CC=NCBr | N | 15.214 |

## O=Cc1cnc(O)cn1

| ion formed | atom | deprotonation enthalpy (eV) |
| --- | --- | --- |
| O=Cc1cnc([O-])cn1 | O | 14.132 |

## CCC1CCCC1C#N

| ion formed | atom | deprotonation enthalpy (eV) |
| --- | --- | --- |
| CCC1CCC[C-]1C#N | C | 16.211 |